Calculated conformers (isolated molecules, atoms numbered as in the SMILES, hydrogens last, machine-learned potential, ±0.004 eV):

C=C[C@H]1CC[C@@H](C(C)=O)[C@@H](O)N1

| conformer | shape | ΔE (eV) |
| --- | --- | --- |
| 1 | C1-C2-C3-C4 117°; C5-C6-C7-C8 -39°; C6-C10-O11-H26 53°; C2 on C3 equatorial; C7 on C6 axial; O11 on C10 equatorial; hydrogen bond O11-H···O9 1.91 Å | 0.000 |
| 2 | C1-C2-C3-C4 -109°; C5-C6-C7-C8 -37°; C6-C10-O11-H26 53°; C2 on C3 equatorial; C7 on C6 axial; O11 on C10 equatorial; hydrogen bond O11-H···O9 1.91 Å | 0.010 |
| 3 | C1-C2-C3-C4 -130°; C5-C6-C7-C8 -132°; C6-C10-O11-H26 168°; C2 on C3 equatorial; C7 on C6 axial; O11 on C10 equatorial | 0.016 |
| 4 | C1-C2-C3-C4 3°; C5-C6-C7-C8 -131°; C6-C10-O11-H26 167°; C2 on C3 equatorial; C7 on C6 axial; O11 on C10 equatorial | 0.022 |
| 5 | C1-C2-C3-C4 119°; C5-C6-C7-C8 174°; C6-C10-O11-H26 78°; C2 on C3 equatorial; C7 on C6 axial; O11 on C10 equatorial | 0.119 |

C=C[C@H]1CC[C@@H](C(C)=O)CN1

| conformer | shape | ΔE (eV) |
| --- | --- | --- |
| 1 | C1-C2-C3-C4 -142°; C5-C6-C7-C8 -175°; C2 on C3 axial; C7 on C6 equatorial | 0.000 |
| 2 | C1-C2-C3-C4 14°; C5-C6-C7-C8 43°; C2 on C3 axial; C7 on C6 equatorial | 0.019 |
| 3 | C1-C2-C3-C4 114°; C5-C6-C7-C8 -168°; C2 on C3 axial; C7 on C6 equatorial | 0.064 |
| 4 | C1-C2-C3-C4 -131°; C5-C6-C7-C8 -172° | 0.138 |
| 5 | C1-C2-C3-C4 -113°; C5-C6-C7-C8 -150° | 0.161 |

C=C[C@H]1CC[C@](C)(Cl)[C@H]1C(=O)OC

| conformer | shape | ΔE (eV) |
| --- | --- | --- |
| 1 | C1-C2-C3-C4 126°; C6-C9-C10-O11 66°; C9-C10-O12-C13 180° | 0.000 |
| 2 | C1-C2-C3-C4 122°; C6-C9-C10-O11 -114°; C9-C10-O12-C13 -180° | 0.061 |
| 3 | C1-C2-C3-C4 -145°; C6-C9-C10-O11 62°; C9-C10-O12-C13 -180° | 0.061 |
| 4 | C1-C2-C3-C4 -144°; C6-C9-C10-O11 -113°; C9-C10-O12-C13 178° | 0.097 |